Reaction enthalpies from bond strengths, computed (gas phase, 298.15 K, bond dissociation enthalpies in kcal/mol, ±0.5 kcal/mol)

C=CCN=C + [H][H] (hydrogen) → C=CC (propene) + C=N: ΔH -12.9 kcal/mol
  broken: C-N in C=CCN=C 58.2, H-H in [H][H] (hydrogen) 104.1
  formed: C-H in C=CC (propene) 87.4, N-H in C=N 87.8

COP(C)(=O)OCC1CC1 + C (methane) → CC1CC1 (methylcyclopropane) + COP(C)(=O)OC: ΔH 7.5 kcal/mol
  broken: C-C in COP(C)(=O)OCC1CC1 99.8, C-H in C (methane) 104.7
  formed: C-C in CC1CC1 (methylcyclopropane) 98.5, C-H in COP(C)(=O)OC 98.5